Calculated positions (bohr) and forces (hartree/bohr, ±0.00018), a distorted molecule. Atoms in the order of the SMILES, hydrogens last

**CCC[C@H](O)[C@H](O)CF**

Energy above the relaxed shape: 0.0240 hartree

atom x y z Fx Fy Fz
C1 -0.711 4.932 2.119 -0.0168 0.0010 -0.0094
C2 -2.072 2.374 2.350 0.0308 -0.0124 0.0629
C3 -0.415 0.090 1.625 0.0148 0.0109 0.0432
C4 0.348 0.217 -1.027 -0.0328 -0.1059 -0.0317
O5 -1.850 0.013 -2.676 0.0185 0.0270 -0.0034
C6 2.210 -2.008 -1.825 -0.0454 -0.0085 0.0047
O7 2.569 -2.049 -4.433 -0.0185 0.0137 -0.0155
C8 1.367 -4.685 -0.923 -0.0087 0.0454 0.0164
F9 -1.176 -5.140 -1.510 0.0072 0.0001 -0.0007
H10 -0.404 5.312 0.086 0.0010 0.0058 0.0121
H11 -1.946 6.417 2.952 0.0102 -0.0076 -0.0097
H12 1.100 4.983 3.133 -0.0055 -0.0038 -0.0041
H13 -3.805 2.227 1.378 -0.0192 0.0064 -0.0131
H14 -2.479 2.098 4.471 -0.0003 0.0041 -0.0302
H15 1.391 0.115 2.784 -0.0187 0.0024 -0.0084
H16 -1.355 -1.696 2.184 0.0023 0.0087 -0.0106
H17 1.197 1.821 -1.574 0.0301 0.0616 -0.0143
H18 -2.687 -1.510 -2.300 -0.0077 -0.0191 0.0064
H19 3.916 -1.563 -0.927 0.0323 0.0010 0.0125
H20 0.942 -1.466 -5.138 0.0176 -0.0068 0.0055
H21 1.560 -4.749 1.128 -0.0021 -0.0054 -0.0002
H22 2.512 -6.053 -1.800 0.0109 -0.0186 -0.0123

Bond to hydrogen, length, relaxed length, force on H away from its neighbour:
C1–H10 2.091 2.057 -0.0106
C1–H11 2.103 2.058 -0.0152
C1–H12 2.076 2.062 -0.0069
C2–H13 1.992 2.060 0.0226
C2–H14 2.177 2.062 -0.0299
C3–H15 2.146 2.069 -0.0202
C3–H16 2.094 2.064 -0.0113
C4–H17 1.895 2.060 0.0697
O5–H18 1.778 1.819 0.0213
C6–H19 1.979 2.066 0.0337
O7–H20 1.867 1.820 -0.0195
C8–H21 2.061 2.058 -0.0002
C8–H22 1.988 2.054 0.0245